## Calculated bonds broken and formed (isolated molecules, 298.15 K, bond dissociation enthalpies in kJ/mol, from a machine-learned potential, ±3 kJ/mol)

c1ccc(C2CCCC(C3CC3)O2)cc1 + hydrogen, [H][H] → benzene, c1ccccc1 + C1CCC(C2CC2)OC1
Broken: C-C in c1ccc(C2CCCC(C3CC3)O2)cc1 420.1, H-H in hydrogen, [H][H] 435.4
Formed: C-H in benzene, c1ccccc1 471.0, C-H in C1CCC(C2CC2)OC1 401.2
ΔH = 855.5 - 872.2 = -16.7 kJ/mol